Relaxed molecules, calculated positions (Å). Atoms in the order of the SMILES, hydrogens last

11
CH5NO3Si
C -1.705 0.170 0.471
O -0.510 0.947 0.405
Si 0.982 0.360 0.390
N 1.289 -0.535 -1.194
O 0.359 -0.838 -1.937
O 2.469 -0.823 -1.396
H -1.913 -0.269 -0.500
H -1.613 -0.620 1.217
H -2.512 0.838 0.757
H 1.217 -0.691 1.386
H 1.937 1.461 0.399

Bonds of each atom but hydrogen, with their lengths:
C1: O2 1.427, H7 1.086, H8 1.090, H9 1.086
O2: C1 1.427, Si3 1.603
Si3: O2 1.603, N4 1.845, H10 1.467, H11 1.458
N4: Si3 1.845, O5 1.228, O6 1.231
O5: N4 1.228
O6: N4 1.231

Double bond: N4=O5

SMILES: CO[SiH2][N+](=O)[O-]

---

27
C11H14O2
C -2.448 2.124 -5.496
C -2.528 1.625 -4.264
C -2.007 0.274 -3.864
C -0.903 0.382 -2.856
C -0.966 -0.103 -1.607
C 0.105 0.015 -0.642
C 0.040 -0.474 0.611
C 1.111 -0.359 1.572
C 1.012 -0.855 2.809
O 2.069 -0.716 3.682
C 1.916 -1.240 4.930
C 3.146 -0.994 5.745
O 0.925 -1.810 5.295
H -2.002 1.555 -6.301
H -2.826 3.109 -5.731
H -2.974 2.219 -3.474
H -2.816 -0.326 -3.441
H -1.649 -0.243 -4.757
H -0.008 0.909 -3.173
H -1.864 -0.622 -1.286
H 1.007 0.527 -0.963
H -0.863 -0.985 0.932
H 2.023 0.145 1.277
H 0.151 -1.374 3.203
H 3.326 0.077 5.819
H 4.008 -1.439 5.251
H 3.015 -1.421 6.732

Bonds of each atom but hydrogen, with their lengths:
C1: C2 1.332, H14 1.082, H15 1.081
C2: C1 1.332, C3 1.502, H16 1.084
C3: C2 1.502, C4 1.499, H17 1.092, H18 1.092
C4: C3 1.499, C5 1.341, H19 1.086
C5: C4 1.341, C6 1.446, H20 1.086
C6: C5 1.446, C7 1.347, H21 1.086
C7: C6 1.347, C8 1.444, H22 1.086
C8: C7 1.444, C9 1.336, H23 1.083
C9: C8 1.336, O10 1.378, H24 1.080
O10: C9 1.378, C11 1.362
C11: O10 1.362, C12 1.496, O13 1.200
C12: C11 1.496, H25 1.089, H26 1.089, H27 1.083
O13: C11 1.200

Double bonds: C1=C2, C4=C5, C6=C7, C8=C9, C11=O13

SMILES: C=CC/C=C/C=C/C=C/OC(C)=O

---

24
C11H12O
C 0.951 -5.092 1.545
C 0.512 -3.997 1.298
C 0.023 -2.654 0.990
C 1.135 -1.737 0.460
C 0.621 -0.354 0.178
C 0.131 -0.009 -1.074
C -0.398 1.257 -1.333
C -0.438 2.200 -0.312
O -0.928 3.462 -0.447
C -1.453 3.810 -1.713
C 0.054 1.873 0.953
C 0.572 0.611 1.188
H 1.329 -6.057 1.767
H -0.414 -2.212 1.887
H -0.777 -2.717 0.250
H 1.939 -1.698 1.196
H 1.551 -2.178 -0.446
H 0.161 -0.736 -1.877
H -0.764 1.485 -2.321
H -1.804 4.832 -1.621
H -2.288 3.162 -1.986
H -0.686 3.757 -2.487
H 0.020 2.621 1.731
H 0.953 0.371 2.173

Bonds of each atom but hydrogen, with their lengths:
C1: C2 1.205, H13 1.060
C2: C1 1.205, C3 1.462
C3: C2 1.462, C4 1.536, H14 1.091, H15 1.092
C4: C3 1.536, C5 1.502, H16 1.091, H17 1.090
C5: C4 1.502, C6 1.388, C12 1.398
C6: C5 1.388, C7 1.396, H18 1.084
C7: C6 1.396, C8 1.390, H19 1.078
C8: C7 1.390, O9 1.361, C11 1.396
O9: C8 1.361, C10 1.414
C10: O9 1.414, H20 1.085, H21 1.092, H22 1.091
C11: C8 1.396, C12 1.384, H23 1.080
C12: C5 1.398, C11 1.384, H24 1.083

Triple bond: C1#C2
Aromatic bonds: C5:C6, C5:C12, C6:C7, C7:C8, C8:C11, C11:C12

SMILES: C#CCCc1ccc(OC)cc1

---

21
C6H9NO4S
C -0.126 3.094 2.363
C 0.219 1.809 2.359
C 0.062 0.958 1.149
O -0.515 -0.247 1.511
C -0.862 -1.089 0.501
C -0.672 -0.909 -0.806
S -1.286 -2.166 -1.887
C 0.262 -2.435 -2.756
O -2.196 -1.521 -2.858
N 1.463 0.700 0.567
O 1.823 1.474 -0.303
O 2.107 -0.218 1.033
H -0.546 3.567 1.486
H 0.006 3.702 3.245
H 0.642 1.317 3.225
H -0.471 1.460 0.342
H -1.332 -1.979 0.893
H -0.222 -0.041 -1.270
H 1.013 -2.797 -2.056
H 0.569 -1.498 -3.215
H 0.065 -3.179 -3.523

Bonds of each atom but hydrogen, with their lengths:
C1: C2 1.331, H13 1.081, H14 1.079
C2: C1 1.331, C3 1.488, H15 1.082
C3: C2 1.488, O4 1.384, N10 1.539, H16 1.090
O4: C3 1.384, C5 1.360
C5: O4 1.360, C6 1.333, H17 1.080
C6: C5 1.333, S7 1.768, H18 1.082
S7: C6 1.768, C8 1.796, O9 1.479
C8: S7 1.796, H19 1.089, H20 1.088, H21 1.087
O9: S7 1.479
N10: C3 1.539, O11 1.219, O12 1.214
O11: N10 1.219
O12: N10 1.214

Double bonds: C1=C2, C5=C6, S7=O9, N10=O11

SMILES: C=C[C@H](O/C=C/[S@](C)=O)[N+](=O)[O-]